Computed reaction thermochemistry (gas phase, 298.15 K, ±1.2 kcal/mol)

| reaction | type | ΔH (kcal/mol) | ΔG (kcal/mol) |
| --- | --- | --- | --- |
| CC(C)ONc1ccnnc1C(O)(Cl)c1ccc(C(=O)O)cc1 + Cl → CC(C)ONc1ccnnc1C(O)c1ccc(C(=O)O)cc1 + ClCl | reverse of the chlorination of a saturated carbon | 32.2 | 30.9 |